# Calculated isomers (gas phase, 298.15 K)

## C9H16O5 (±0.6 kcal/mol)

isomer	relative enthalpy (kcal/mol)
COC(CCC(C)=O)(OC)OC(C)=O	19.0
COC(=O)CC(=O)O[C@@H](C)CCCO	3.3
COC(=O)COC(=O)OCC(C)(C)C	0.0

## C15H19N3O4S (±0.3 kcal/mol)

isomer	relative enthalpy (kcal/mol)
CS(=O)(=O)[C@@]12CC[C@@H](C(=O)c3cccnc3)N(C=O)[C@H]1CCN2	9.7
CS(=O)(=O)[C@@]12CC[C@H](C(=O)c3cccnc3)N(C=O)[C@H]1CCN2	7.3
CS(=O)(=O)[C@@]12CC[C@@H](C(=O)c3cccnc3)N(C=O)[C@@H]1CCN2	0.4
CS(=O)(=O)[C@@]12CC[C@H](C(=O)c3cccnc3)N(C=O)[C@@H]1CCN2	0.0

## C17H30S2 (±0.3 kcal/mol)

isomer	relative enthalpy (kcal/mol)
S[C@@H]1CCCC[C@@H]1CS[C@H]1CC[C@@H]2CCCC[C@@H]2C1	6.9
S[C@@H]1CCCC[C@@H]1CS[C@@H]1CC[C@@H]2CCCC[C@@H]2C1	5.2
S[C@@H]1CCCC[C@@H]1CS[C@@H]1CC[C@H]2CCCC[C@H]2C1	4.0
S[C@@H]1CCCC[C@@H]1CS[C@H]1CC[C@@H]2CCCC[C@H]2C1	0.0

## C6H12O3 (±0.19 kcal/mol)

isomer	relative enthalpy (kcal/mol)
O[C@@H]1CC[C@@H](O)[C@H](O)C1	2.0
O[C@@H]1CC[C@H](O)[C@@H](O)C1	1.8
O[C@@H]1CC[C@@H](O)[C@@H](O)C1	1.6
O[C@@H]1CC[C@H](O)[C@H](O)C1	0.0

## C14H30N2O2S3Si (±0.3 kcal/mol)

isomer	relative enthalpy (kcal/mol)
CN([C@@H]1CS[C@@H]([Si](C)(C)C)[C@H](S(C)(=O)=O)C1)[C@H]1CC[C@@H](N)S1	2.5
CN([C@@H]1CS[C@H]([Si](C)(C)C)[C@@H](S(C)(=O)=O)C1)[C@@H]1CC[C@@H](N)S1	2.0
CN([C@@H]1CS[C@@H]([Si](C)(C)C)[C@H](S(C)(=O)=O)C1)[C@@H]1CC[C@H](N)S1	0.2
CN([C@@H]1CS[C@@H]([Si](C)(C)C)[C@@H](S(C)(=O)=O)C1)[C@H]1CC[C@H](N)S1	0.0

## C14H11ClO2 (±0.7 kcal/mol)

isomer	relative enthalpy (kcal/mol)
O=C[C@@H](/C=C/c1ccc(Cl)cc1)c1ccco1	53.0
Cc1cccc(Cl)c1C(=O)Oc1ccccc1	15.6
O=C(OCc1ccccc1)c1cccc(Cl)c1	11.8
O=C(OCCl)c1cccc(-c2ccccc2)c1	9.7
CC(=O)Oc1ccc(-c2ccc(Cl)cc2)cc1	9.2
CC(=O)Oc1cccc(-c2ccc(Cl)cc2)c1	8.7
COC(=O)c1cccc(-c2ccc(Cl)cc2)c1	8.5
COC(=O)c1ccc(-c2ccc(Cl)cc2)cc1	8.4
O=C(O)Cc1ccc(-c2ccc(Cl)cc2)cc1	0.3
O=C(O)Cc1cccc(-c2ccc(Cl)cc2)c1	0.0

## C14H19NO (±0.3 kcal/mol)

isomer	relative enthalpy (kcal/mol)
CC(C)(C)/C=C\[C@@H](C=O)c1ccc(N)cc1	3.7
CC(C)(C)/C=C/[C@@H](C=O)c1ccc(N)cc1	0.0

## C6H10O6S (±0.6 kcal/mol)

isomer	relative enthalpy (kcal/mol)
CC(=O)OCC(=O)COS(C)(=O)=O	17.4
CS(=O)(=O)COC(=O)CCC(=O)O	0.0